## Enthalpies of isomers, calculated (gas phase, 298.15 K)

### C9H10O2 (±0.2 kcal/mol)

isomer	relative enthalpy (kcal/mol)
C#C/C=C\[C@@H](C=O)CC(C)=O	0.0
C#C/C=C/[C@@H](C=O)CC(C)=O	0.6

### C7H10N2Si (±0.2 kcal/mol)

isomer	relative enthalpy (kcal/mol)
[SiH3][N@@]1C[C@@H]1c1ccncc1	0.0
[SiH3][N@@]1C[C@H]1c1ccncc1	3.1

### C15H16N2O4S2 (±1 kcal/mol)

isomer	relative enthalpy (kcal/mol)
COCS(=O)(=O)c1cc(O)cc2c1NC[C@@H]2Sc1cccnc1	0.0
CC(=O)N[C@@H]1CCN[C@H]2c3cocc3[C@@]12S(=O)(=O)c1cccs1	30.7

### C8H10F3NO (±0.6 kcal/mol)

isomer	relative enthalpy (kcal/mol)
NC(=O)[C@@H]1C=CCC[C@H]1C(F)(F)F	0.0
CC(C)(C)c1nc(C(F)(F)F)co1	13.0
OCCCc1c[nH]cc1C(F)(F)F	16.5
N#C[C@@](O)(CC1CCC1)C(F)(F)F	39.5
C#CCCN(C)/C=C/OC(F)(F)F	76.7

### C6H11NO2 (±0.4 kcal/mol)

isomer	relative enthalpy (kcal/mol)
CC(=O)CCC(=N)CO	0.0
C=C(C)/C(COC)=N/O	52.1

### C16H27N3 (±0.3 kcal/mol)

isomer	relative enthalpy (kcal/mol)
NC[C@@H]1CCC[C@H](CNc2ccccc2)[C@H](N)CC1	0.0
NC[C@@H]1CCC[C@@H](CNc2ccccc2)[C@@H](N)CC1	0.2
NC[C@@H]1CCC[C@@H](CNc2ccccc2)[C@H](N)CC1	2.3
NC[C@@H]1CCC[C@H](CNc2ccccc2)[C@@H](N)CC1	2.5